# Computed reaction enthalpies from bond strengths (isolated molecules, 298.15 K, bond dissociation enthalpies in kJ/mol, ±2 kJ/mol)

C=CCC(N)CC(C)(C)C + S (hydrogen sulfide) -> C=CCC(N)CS + CC(C)C (isobutane); broken C-C in C=CCC(N)CC(C)(C)C 358.5, S-H in S (hydrogen sulfide) 380.5; formed C-S in C=CCC(N)CS 323.2, C-H in CC(C)C (isobutane) 404.9; ΔH 739.0 - 728.1 = 10.9 kJ/mol

C=CCC(N)CC(C)=O + S (hydrogen sulfide) -> C=CCC(N)CS + CC=O (acetaldehyde); broken C-C in C=CCC(N)CC(C)=O 359.9, S-H in S (hydrogen sulfide) 380.5; formed C-S in C=CCC(N)CS 323.2, C-H in CC=O (acetaldehyde) 372.9; ΔH 740.4 - 696.1 = 44.3 kJ/mol

C=CCC(N)CC(C)C + ClCl (chlorine) -> C=CCC(N)CC(C)Cl + CCl (chloromethane); broken C-C in C=CCC(N)CC(C)C 362.4, Cl-Cl in ClCl (chlorine) 242.0; formed C-Cl in C=CCC(N)CC(C)Cl 354.5, C-Cl in CCl (chloromethane) 349.7; ΔH 604.4 - 704.2 = -99.8 kJ/mol

C=CCC(N)CCO + Cl (hydrogen chloride) -> C=CCC(Cl)CCO + N (ammonia); broken C-N in C=CCC(N)CCO 372.5, Cl-H in Cl (hydrogen chloride) 431.1; formed C-Cl in C=CCC(Cl)CCO 360.5, N-H in N (ammonia) 448.6; ΔH 803.6 - 809.1 = -5.5 kJ/mol

C=CCC(N)CCc1ccccc1 + F (hydrogen fluoride) -> NC(F)CCc1ccccc1 + C=CC (propene); broken C-C in C=CCC(N)CCc1ccccc1 288.1, F-H in F (hydrogen fluoride) 570.3; formed C-F in NC(F)CCc1ccccc1 484.8, C-H in C=CC (propene) 365.6; ΔH 858.4 - 850.4 = 8.0 kJ/mol

C=CCC(N)CN + [H][H] (hydrogen) -> C=C (ethylene) + CC(N)CN; broken C-C in C=CCC(N)CN 423.8, H-H in [H][H] (hydrogen) 435.4; formed C-H in C=C (ethylene) 462.1, C-H in CC(N)CN 426.9; ΔH 859.2 - 889.0 = -29.8 kJ/mol